## Computed isomers (isolated molecules, 298.15 K)

### C5H6F3NO2 (±0.9 kJ/mol)

isomer: enthalpy above the lowest of these (kJ/mol)
C=CC/C(=N/O)OC(F)(F)F: 5
C=CC/C(=N\O)OC(F)(F)F: 0

### C12H23NO4 (±1.1 kJ/mol)

CO[C@H]1[C@H](CO)C[C@H]2CCO[C@@H](C)[C@@H]2[C@@H]1NO: 24
CO[C@H]1[C@H](CO)C[C@H]2CCO[C@H](C)[C@H]2[C@@H]1NO: 22
CO[C@H]1[C@H](CO)C[C@H]2CCO[C@@H](C)[C@H]2[C@@H]1NO: 16
CO[C@H]1[C@H](CO)C[C@@H]2CCO[C@H](C)[C@H]2[C@@H]1NO: 0

### C6H7N5O4 (±3 kJ/mol)

N[C@](O)(/C=N/O)c1cc([N+](=O)[O-])cnn1: 294
O=C(N[C@H]1C[C@H]1C[N+](=O)[O-])c1nnno1: 280
NC(=O)[C@H](O)Cc1nnncc1[N+](=O)[O-]: 172
CCO[C@H](Oc1nnn(C#N)n1)C(=O)O: 36
Cc1nc(O[C@H](NO)C(=O)O)nn1C#N: 0

### C10H11N5O2S (±1.2 kJ/mol)

C[C@H](O)[C@](C#Cc1cnc[nH]1)(CO)c1nnsn1: 1
C[C@H](O)[C@@](C#Cc1cnc[nH]1)(CO)c1nnsn1: 0

### C10H11N (±0.9 kJ/mol)

C#C/C=C/N[C@H](C#CC)C=C: 7
C#C/C=C\N[C@H](C#CC)C=C: 0

### C4H5NO3 (±1.5 kJ/mol)

O=C1CC[C@H]1[N+](=O)[O-]: 426
CC#CN(O)C(=O)O: 360
C#CCN(O)C(=O)O: 346
C#CN(CO)C(=O)O: 216
O=C[C@H]1C(=O)N[C@H]1O: 135
O=C(O)C1=NCCO1: 92
CC(=O)C(=O)C(N)=O: 80
NC(=O)C(=O)CC=O: 74
O=C(O)[C@H]1CNC1=O: 62
O=C1C[C@H](C(=O)O)N1: 60
CC(=O)NC(=O)C=O: 50
O=C1C[C@H](O)C(=O)N1: 0